Calculated bonds broken and formed (isolated molecules, 298.15 K, bond dissociation enthalpies in kcal/mol, ±0.6 kcal/mol)

Clc1ccc(N2C=CC=CC2)cc1 + Cl → Clc1ccc(N2C=CC=CC2)c(Cl)c1 + [H][H]: ΔH 18.7 kcal/mol
  broken: C-H in Clc1ccc(N2C=CC=CC2)cc1 112.5, Cl-H in Cl 103.0
  formed: C-Cl in Clc1ccc(N2C=CC=CC2)c(Cl)c1 92.7, H-H in [H][H] 104.1

FC(F)(F)N1C=CC=CC1 + Cl → FC(F)(F)N1C=CC=CC1Cl + [H][H]: ΔH 10.5 kcal/mol
  broken: C-H in FC(F)(F)N1C=CC=CC1 71.4, Cl-H in Cl 103.0
  formed: C-Cl in FC(F)(F)N1C=CC=CC1Cl 59.8, H-H in [H][H] 104.1